## Calculated conformers (isolated molecules, atoms numbered as in the SMILES, hydrogens last, from a machine-learned potential, ±0.1 kcal/mol)

### CC(C)(C)[C@H]1C[C@H]1CCl

{"conformer": "1", "shape": "C1-C2-C5-C6 -44°; C6-C7-C8-Cl9 152°", "relative_energy_kcal_per_mol": 0.00}
{"conformer": "2", "shape": "C1-C2-C5-C6 -136°; C6-C7-C8-Cl9 -79°", "relative_energy_kcal_per_mol": 1.11}

### CC(C)(C)[C@H]1C[C@@H]1CCl

{"conformer": "1", "shape": "C1-C2-C5-C6 -159°; C6-C7-C8-Cl9 -152°", "relative_energy_kcal_per_mol": 0.00}
{"conformer": "2", "shape": "C1-C2-C5-C6 84°; C6-C7-C8-Cl9 82°", "relative_energy_kcal_per_mol": 0.40}
{"conformer": "3", "shape": "C1-C2-C5-C6 -37°; C6-C7-C8-Cl9 -35°", "relative_energy_kcal_per_mol": 1.41}

### CC(C)(C)[C@H]1C[C@H]1CF

{"conformer": "1", "shape": "C1-C2-C5-C6 -41°; C6-C7-C8-F9 142°", "relative_energy_kcal_per_mol": 0.00}
{"conformer": "2", "shape": "C1-C2-C5-C6 86°; C6-C7-C8-F9 0°", "relative_energy_kcal_per_mol": 2.79}